**Enthalpies of isomers, calculated (gas phase, 298.15 K, ±0.5 kcal/mol)**

C7H10N2O3:

isomer	ΔH relative to the lowest isomer listed (kcal/mol)
CC(=O)[C@@H]1CC(=O)N(C(N)=O)C1	0.0
NC(=O)C/C=C/C(=O)CC(N)=O	16.2
CC(=O)C[C@@](N)(C#N)CC(=O)O	24.8
CC(=O)OCOC(=N)CCC#N	35.6
O=C(NCCO)Nc1ccco1	38.1
CC#CCNC(=O)[C@@H](N)C(=O)O	45.8
CC(=O)N/C=C\[C@@H]1C[C@H]1[N+](=O)[O-]	111.2
C=C[C@@H](N/C=C\C(C)=O)[N+](=O)[O-]	114.0

C10H8FN:

isomer	ΔH relative to the lowest isomer listed (kcal/mol)
Nc1cccc2ccc(F)cc12	0.0
Fc1ccc(-c2ccccc2)[nH]1	15.4
C=Cc1cc2cccc(F)c2[nH]1	16.5
C/C(C#N)=C/c1ccc(F)cc1	22.5
C#Cc1cc(C2CC2)cc(F)n1	65.8